Calculated geometry (gas phase, Å, at the energy minimum):

21
C4H10N2O4S
O -2.106 0.970 0.204
H 0.537 2.779 1.581
O 0.577 -1.620 -2.013
O -0.623 0.332 2.115
H -1.178 3.072 1.909
N 0.300 0.549 -0.195
H -1.007 -3.637 -0.398
H 2.113 -0.356 -0.523
H 0.127 3.288 -0.712
C 0.479 -2.259 -0.993
C 1.292 -0.412 0.185
H -0.132 -4.084 -1.879
C -0.035 -3.659 -0.887
H 1.624 -0.216 1.197
H -0.074 0.404 -1.123
N -0.549 3.576 -0.017
H -1.470 3.515 -0.429
S -0.850 1.024 0.886
C -0.462 2.754 1.152
H 0.631 -4.259 -0.272
O 0.806 -1.761 0.215

Structure: CC(=O)OCNS(=O)(=O)CN